Calculated conformers (isolated molecules, atoms numbered as in the SMILES, hydrogens last, ±0.1 kcal/mol)

**CO/C=C\C=N\C1CC1**

conformer,shape,energy above the lowest (kcal/mol)
1,C1-O2-C3-C4 -177°; C3-C4-C5-N6 -180°; C5-N6-C7-C8 -145°,0.00
2,C1-O2-C3-C4 -179°; C3-C4-C5-N6 180°; C5-N6-C7-C8 24°,3.18

**CO/C=C/C=N/C1CCC1**

conformer,shape,energy above the lowest (kcal/mol)
1,C1-O2-C3-C4 0°; C3-C4-C5-N6 180°; C5-N6-C7-C8 129°,0.00
2,C1-O2-C3-C4 -1°; C3-C4-C5-N6 -180°; C5-N6-C7-C8 133°,0.81
3,C1-O2-C3-C4 -178°; C3-C4-C5-N6 180°; C5-N6-C7-C8 -131°,2.41
4,C1-O2-C3-C4 -1°; C3-C4-C5-N6 -2°; C5-N6-C7-C8 -130°,2.46
5,C1-O2-C3-C4 0°; C3-C4-C5-N6 -180°; C5-N6-C7-C8 55°,2.99